Calculated acidities of N#Cc1ccc(NC(Br)C(=O)O)cc1 (gas phase, 298.15 K, machine-learned potential, ±0.6 kcal/mol)

| ion formed | atom | deprotonation enthalpy (kcal/mol) |
| --- | --- | --- |
| N#Cc1ccc(NC(Br)C(=O)[O-])cc1 | O | 318.8 |
| N#Cc1ccc(N[C-](Br)C(=O)O)cc1 | C | 343.7 |